Isomers of C8H11F3OS (calculated, isolated molecules, 298.15 K, ±1 kJ/mol)

| isomer | ΔH relative to the lowest isomer listed (kJ/mol) |
| --- | --- |
| FC(F)(F)O[C@H]1CCS[C@@H]2C[C@@H]2C1 | 1 |
| FC(F)(F)O[C@H]1CCS[C@H]2C[C@@H]2C1 | 43 |
| FC(F)(F)O[C@H]1CCS[C@H]2C[C@H]2C1 | 0 |
| FC(F)(F)O[C@H]1CCS[C@@H]2C[C@H]2C1 | 43 |